# Conformers (calculated, gas phase, atoms numbered as in the SMILES, hydrogens last, from a machine-learned potential, ±0.4 kJ/mol)

## CC(=O)Cc1cc(C(C)=O)no1

| conformer | shape | relative energy (kJ/mol) |
| --- | --- | --- |
| 1 | C1-C2-C4-C5 42°; C2-C4-C5-C6 90°; C6-C7-C8-C9 179° | 0.0 |
| 2 | C1-C2-C4-C5 33°; C2-C4-C5-C6 -114°; C6-C7-C8-C9 -180° | 0.4 |
| 3 | C1-C2-C4-C5 -74°; C2-C4-C5-C6 -93°; C6-C7-C8-C9 -178° | 0.9 |
| 4 | C1-C2-C4-C5 171°; C2-C4-C5-C6 100°; C6-C7-C8-C9 -179° | 1.8 |

## C#CCC(=O)C(C)(C)C

| conformer | shape | relative energy (kJ/mol) |
| --- | --- | --- |
| 1 | C2-C3-C4-O5 -119°; C3-C4-C6-C7 -96° | 0.0 |
| 2 | C2-C3-C4-O5 -88°; C3-C4-C6-C7 -169° | 0.5 |
| 3 | C2-C3-C4-O5 15°; C3-C4-C6-C7 -165° | 1.8 |

## [N-]=[N+]=NCCCCCO

| conformer | shape | relative energy (kJ/mol) |
| --- | --- | --- |
| 1 | N2-N3-C4-C5 -91°; N3-C4-C5-C6 57°; C4-C5-C6-C7 61°; C5-C6-C7-C8 -176°; C6-C7-C8-O9 58° | 0.0 |
| 2 | N2-N3-C4-C5 -179°; N3-C4-C5-C6 63°; C4-C5-C6-C7 179°; C5-C6-C7-C8 -180°; C6-C7-C8-O9 179° | 2.8 |
| 3 | N2-N3-C4-C5 174°; N3-C4-C5-C6 -64°; C4-C5-C6-C7 -180°; C5-C6-C7-C8 177°; C6-C7-C8-O9 -61° | 2.8 |
| 4 | N2-N3-C4-C5 -176°; N3-C4-C5-C6 64°; C4-C5-C6-C7 -176°; C5-C6-C7-C8 -61°; C6-C7-C8-O9 -55° | 3.2 |
| 5 | N2-N3-C4-C5 -179°; N3-C4-C5-C6 -180°; C4-C5-C6-C7 -179°; C5-C6-C7-C8 179°; C6-C7-C8-O9 -61° | 3.4 |